## Calculated bonds broken and formed (gas phase, 298.15 K, bond dissociation enthalpies in kcal/mol, from a machine-learned potential, ±0.6 kcal/mol)

CCc1cc(C(F)(F)F)ccn1 + BrBr → FC(F)(F)c1ccnc(CCBr)c1 + Br: ΔH -11.3 kcal/mol
  broken: C-H in CCc1cc(C(F)(F)F)ccn1 102.0, Br-Br in BrBr 46.0
  formed: C-Br in FC(F)(F)c1ccnc(CCBr)c1 72.1, H-Br in Br 87.2

CS(=O)C1NC1c1ccncc1 + C → CC1NC1S(C)=O + c1ccncc1: ΔH 6.1 kcal/mol
  broken: C-C in CS(=O)C1NC1c1ccncc1 110.7, C-H in C 104.7
  formed: C-C in CC1NC1S(C)=O 97.4, C-H in c1ccncc1 111.9